Computed torsional profiles (isolated molecules, the rest relaxed at each angle, atoms numbered as in the SMILES, hydrogens last, ±0.004 eV)

C#CC/C=C(/C)C1CC1:

C2-C3-C4-C5 angle (degrees)  torsional energy (eV)
0                            0.127
15                           0.115
30                           0.087
45                           0.050
60                           0.021
75                           0.013
90                           0.029
105                          0.000
120                          0.004
135                          0.021
150                          0.033
165                          0.054
180                          0.064
195                          0.054
210                          0.033
225                          0.021
240                          0.004
255                          0.000
270                          0.029
285                          0.013
300                          0.021
315                          0.050
330                          0.087
345                          0.115

C/N=C(/C[SiH3])c1ccncc1:

N2-C3-C4-Si5 angle (degrees)  torsional energy (eV)
0                             0.000
15                            0.009
30                            0.034
45                            0.061
60                            0.066
75                            0.048
90                            0.033
105                           0.031
120                           0.042
135                           0.073
150                           0.122
165                           0.173
180                           0.200
195                           0.173
210                           0.122
225                           0.073
240                           0.042
255                           0.031
270                           0.033
285                           0.048
300                           0.066
315                           0.061
330                           0.034
345                           0.009

Nc1ccc(C=S)cc1:

C4-C5-C6-S7 angle (degrees)  torsional energy (eV)
0                            0.000
15                           0.018
30                           0.072
45                           0.160
60                           0.271
75                           0.376
90                           0.424
105                          0.375
120                          0.265
135                          0.154
150                          0.069
165                          0.017
180                          0.000
195                          0.017
210                          0.069
225                          0.154
240                          0.265
255                          0.375
270                          0.424
285                          0.376
300                          0.271
315                          0.160
330                          0.072
345                          0.018

CC[C@@H]1CC(=O)NC1=O:

C1-C2-C3-C4 angle (degrees)  torsional energy (eV)
0                            0.198
15                           0.155
30                           0.091
45                           0.031
60                           0.001
75                           0.028
90                           0.102
105                          0.185
120                          0.225
135                          0.187
150                          0.120
165                          0.059
180                          0.028
195                          0.033
210                          0.069
225                          0.118
240                          0.136
255                          0.106
270                          0.047
285                          0.000
300                          0.001
315                          0.053
330                          0.132
345                          0.192